**Calculated bond lengths and angles (gas phase, atoms numbered as in the SMILES, hydrogens last)**

COC(=O)[C@H]1CC[C@H]2C[C@@H](OC)C[C@@H]21

bond	length (Å)
C1-O2	1.431
O2-C3	1.346
C3=O4	1.205
C3-C5	1.503
C5-C6	1.555
C6-C7	1.555
C7-C8	1.519
C8-C9	1.519
C9-C10	1.548
C10-O11	1.416
O11-C12	1.409
C10-C13	1.559
C13-C14	1.516
C14-C5	1.529
C14-C8	1.518
C1-H15	1.084
C1-H16	1.087
C1-H17	1.087
C5-H18	1.091
C6-H19	1.089
C6-H20	1.088
C7-H21	1.088
C7-H22	1.091
C8-H23	1.098
C9-H24	1.088
C9-H25	1.092
C10-H26	1.096
C12-H27	1.095
C12-H28	1.086
C12-H29	1.093
C13-H30	1.092
C13-H31	1.089
C14-H32	1.097

angle	value (degrees)
C1-O2-C3	114.4
O2-C3-O4	123.0
O2-C3-C5	111.0
O4-C3-C5	125.9
C3-C5-C6	113.9
C3-C5-C14	111.3
C6-C5-C14	102.8
C5-C6-C7	106.8
C6-C7-C8	102.7
C7-C8-C9	125.9
C7-C8-C14	102.4
C9-C8-C14	102.0
C8-C9-C10	103.7
C9-C10-O11	107.6

COC(=O)[C@H]1CC[C@@H]2C[C@H](OC)C[C@H]21

bond	length (Å)
C1-O2	1.431
O2-C3	1.345
C3=O4	1.206
C3-C5	1.506
C5-C6	1.557
C6-C7	1.552
C7-C8	1.517
C8-C9	1.519
C9-C10	1.549
C10-O11	1.418
O11-C12	1.409
C10-C13	1.556
C13-C14	1.518
C14-C5	1.538
C14-C8	1.519
C1-H15	1.087
C1-H16	1.084
C1-H17	1.087
C5-H18	1.088
C6-H19	1.088
C6-H20	1.088
C7-H21	1.092
C7-H22	1.088
C8-H23	1.096
C9-H24	1.091
C9-H25	1.088
C10-H26	1.095
C12-H27	1.093
C12-H28	1.086
C12-H29	1.095
C13-H30	1.093
C13-H31	1.089
C14-H32	1.096

angle	value (degrees)
C1-O2-C3	114.4
O2-C3-O4	122.9
O2-C3-C5	111.0
O4-C3-C5	126.0
C3-C5-C6	112.5
C3-C5-C14	109.6
C6-C5-C14	102.8
C5-C6-C7	107.2
C6-C7-C8	102.2
C7-C8-C9	125.7
C7-C8-C14	102.3
C9-C8-C14	102.0
C8-C9-C10	103.9
C9-C10-O11	107.5

CC(=O)[C@H]1COC(=O)[C@H]1[SiH3]

bond	length (Å)
C1-C2	1.502
C2=O3	1.212
C2-C4	1.512
C4-C5	1.539
C5-O6	1.426
O6-C7	1.366
C7=O8	1.194
C7-C9	1.512
C9-Si10	1.911
C9-C4	1.526
C1-H11	1.091
C1-H12	1.085
C1-H13	1.091
C4-H14	1.092
C5-H15	1.092
C5-H16	1.086
C9-H17	1.090
Si10-H18	1.468
Si10-H19	1.476
Si10-H20	1.472

angle	value (degrees)
C1-C2-O3	122.4
C1-C2-C4	116.8
O3-C2-C4	120.8
C2-C4-C5	110.3
C2-C4-C9	116.9
C5-C4-C9	101.2
C4-C5-O6	105.3
C5-O6-C7	110.3
O6-C7-O8	121.8
O6-C7-C9	109.6
O8-C7-C9	128.7
C7-C9-Si10	108.7
C7-C9-C4	102.5
Si10-C9-C4	119.3

CC(=O)[C@H]1COC(=O)[C@@H]1[SiH3]

bond	length (Å)
C1-C2	1.504
C2=O3	1.209
C2-C4	1.519
C4-C5	1.540
C5-O6	1.428
O6-C7	1.362
C7=O8	1.195
C7-C9	1.511
C9-Si10	1.881
C9-C4	1.523
C1-H11	1.085
C1-H12	1.091
C1-H13	1.090
C4-H14	1.093
C5-H15	1.092
C5-H16	1.086
C9-H17	1.095
Si10-H18	1.476
Si10-H19	1.477
Si10-H20	1.470

angle	value (degrees)
C1-C2-O3	122.5
C1-C2-C4	116.1
O3-C2-C4	121.4
C2-C4-C5	111.0
C2-C4-C9	114.6
C5-C4-C9	101.7
C4-C5-O6	105.6
C5-O6-C7	110.3
O6-C7-O8	122.0
O6-C7-C9	109.8
O8-C7-C9	128.2
C7-C9-Si10	112.3
C7-C9-C4	103.6
Si10-C9-C4	116.1

CNNc1c(NC)ncc2c(N)c(Cl)c(OC(F)(F)F)c(O)c12

bond	length (Å)
C1-N2	1.464
N2-N3	1.476
N3-C4	1.443
C4:C5	1.396
C5-N6	1.373
N6-C7	1.452
C5:N8	1.349
N8:C9	1.318
C9:C10	1.408
C10:C11	1.429
C11-N12	1.393
C11:C13	1.373
C13-Cl14	1.725
C13:C15	1.420
C15-O16	1.387
O16-C17	1.353
C17-F18	1.320
C17-F19	1.329
C17-F20	1.333
C15:C21	1.372
C21-O22	1.347
C21:C23	1.432
C23:C4	1.409
C23:C10	1.421
C1-H24	1.093
C1-H25	1.088
C1-H26	1.087
N2-H27	1.015
N3-H28	1.017
N6-H29	1.012
C7-H30	1.092
C7-H31	1.086
C7-H32	1.087
C9-H33	1.083
N12-H34	1.007
N12-H35	1.008
O22-H36	0.985

angle	value (degrees)
C1-N2-N3	108.9
N2-N3-C4	110.7
N3-C4-C5	120.2
N3-C4-C23	119.9
C5-C4-C23	119.9
C4-C5-N6	119.9
C4-C5-N8	122.5
N6-C5-N8	117.6
C5-N6-C7	119.2
C5-N8-C9	117.8
N8-C9-C10	125.2
C9-C10-C11	121.4
C9-C10-C23	117.2
C11-C10-C23	121.4

CC(=O)Nc1cccc(S(=O)(=O)NCC(N)=O)c1

bond	length (Å)
C1-C2	1.509
C2=O3	1.214
C2-N4	1.374
N4-C5	1.400
C5:C6	1.398
C6:C7	1.392
C7:C8	1.388
C8:C9	1.391
C9-S10	1.758
S10=O11	1.425
S10=O12	1.426
S10-N13	1.654
N13-C14	1.462
C14-C15	1.523
C15-N16	1.354
C15=O17	1.217
C9:C18	1.387
C18:C5	1.396
C1-H19	1.090
C1-H20	1.088
C1-H21	1.085
N4-H22	1.006
C6-H23	1.076
C7-H24	1.081
C8-H25	1.080
N13-H26	1.011
C14-H27	1.090
C14-H28	1.090
N16-H29	1.005
N16-H30	1.005
C18-H31	1.083

angle	value (degrees)
C1-C2-O3	122.6
C1-C2-N4	113.8
O3-C2-N4	123.6
C2-N4-C5	128.3
N4-C5-C6	123.9
N4-C5-C18	116.6
C6-C5-C18	119.5
C5-C6-C7	119.6
C6-C7-C8	121.6
C7-C8-C9	118.0
C8-C9-S10	120.0
C8-C9-C18	121.7
S10-C9-C18	118.2
C9-S10-O11	109.3